Computed positions (Å), relaxed molecules. Atoms in no particular order

atom  x (Å)  y (Å)  z (Å)
H1    -1.32  0.99   2.47
H2    -1.45  0.41   0.05
H3    -0.10  1.47   0.36
F4    -1.15  -0.98  2.27
C5    0.84   -0.71  -1.30
C6    0.45   -0.57  -0.04
H7    1.52   -1.48  -1.64
N8    0.41   0.15   -2.39
O9    -0.37  1.06   -2.15
F10   0.55   0.34   2.65
C11   -0.48  0.46   0.53
H12   0.86   -1.29  0.65
C13   -0.65  0.26   2.02
O14   0.87   -0.11  -3.49

Bonds of each atom but hydrogen, with their lengths:
F4: C13 1.36
C5: C6 1.33, H7 1.08, N8 1.45
C6: C5 1.33, C11 1.50, H12 1.08
N8: C5 1.45, O9 1.22, O14 1.22
O9: N8 1.22
F10: C13 1.36
C11: H2 1.08, H3 1.09, C6 1.50, C13 1.51
C13: H1 1.09, F4 1.36, F10 1.36, C11 1.51
O14: N8 1.22

Double bonds: C5=C6, N8=O14

SMILES: O=[N+]([O-])/C=C\CC(F)F

Atoms in the order of the SMILES: O14, N8, O9, C5, C6, C11, C13, F10, F4


atom  x (Å)  y (Å)  z (Å)
C1    1.34   -0.94  -0.58
N2    0.69   0.26   -0.48
C3    0.18   0.41   0.78
H4    0.47   0.87   -1.25
H5    0.29   -0.87  2.54
H6    -2.22  0.05   -0.20
O7    -1.55  1.98   0.15
C8    1.97   -1.38  -1.84
H9    1.71   -2.51  0.89
C10   0.54   -0.70  1.51
C11   -0.59  1.64   1.14
H12   -3.11  0.96   1.04
C13   1.27   -1.55  0.64
H14   2.65   -0.65  -2.25
H15   -1.07  1.49   2.11
H16   2.50   -2.32  -1.68
C17   -2.59  1.04   0.08
Cl18  0.75   -1.68  -3.14
H19   -3.29  1.39   -0.67
H20   0.07   2.51   1.21

Bonds of each atom but hydrogen, with their lengths:
C1: N2 1.37, C8 1.48, C13 1.37
N2: C1 1.37, C3 1.37, H4 1.01
C3: N2 1.37, C10 1.38, C11 1.50
O7: C11 1.42, C17 1.40
C8: C1 1.48, H14 1.08, H16 1.09, Cl18 1.81
C10: C3 1.38, H5 1.07, C13 1.42
C11: C3 1.50, O7 1.42, H15 1.09, H20 1.09
C13: C1 1.37, H9 1.09, C10 1.42
C17: H6 1.09, O7 1.40, H12 1.09, H19 1.08
Cl18: C8 1.81

Aromatic bonds: C1:N2, C1:C13, N2:C3, C3:C10, C10:C13

SMILES: COCc1ccc(CCl)[nH]1

Atoms in the order of the SMILES: C17, O7, C11, C3, C10, C13, C1, C8, Cl18, N2


atom  x (Å)  y (Å)  z (Å)
C1    -0.52  -1.72  -1.70
C2    -0.09  0.86   0.93
H3    2.13   -0.24  -0.21
H4    0.96   1.12   0.96
C5    0.17   -0.89  -0.82
C6    -0.57  -3.34  -3.53
H7    3.33   -1.61  -1.85
C8    1.56   -2.47  -2.69
O9    0.89   2.84   2.59
C10   2.25   -1.64  -1.81
H11   2.08   -3.07  -3.42
N12   -1.17  -4.02  -4.25
H13   -1.84  1.45   1.87
C14   -1.29  3.35   3.45
H15   -0.77  3.74   4.33
H16   -1.67  -0.27  0.15
H17   -1.60  -1.76  -1.67
N18   -0.85  1.61   1.82
C19   0.17   -2.50  -2.63
C20   -0.30  2.59   2.61
C21   -0.60  -0.08  0.13
H22   -1.67  4.19   2.88
C23   1.57   -0.87  -0.89
H24   -2.13  2.73   3.76

Bonds of each atom but hydrogen, with their lengths:
C1: C5 1.39, H17 1.08, C19 1.40
C2: H4 1.08, N18 1.39, C21 1.34
C5: C1 1.39, C21 1.47, C23 1.40
C6: N12 1.16, C19 1.44
C8: C10 1.39, H11 1.08, C19 1.39
O9: C20 1.22
C10: H7 1.08, C8 1.39, C23 1.38
N12: C6 1.16
C14: H15 1.09, C20 1.50, H22 1.08, H24 1.09
N18: C2 1.39, H13 1.00, C20 1.37
C19: C1 1.40, C6 1.44, C8 1.39
C20: O9 1.22, C14 1.50, N18 1.37
C21: C2 1.34, C5 1.47, H16 1.09
C23: H3 1.08, C5 1.40, C10 1.38

Double bonds: C2=C21, O9=C20
Triple bond: C6#N12
Aromatic bonds: C1:C5, C1:C19, C5:C23, C8:C10, C8:C19, C10:C23

SMILES: CC(=O)N/C=C/c1cccc(C#N)c1

Atoms in the order of the SMILES: C14, C20, O9, N18, C2, C21, C5, C23, C10, C8, C19, C6, N12, C1


atom  x (Å)  y (Å)  z (Å)
H1    -0.87  0.72   2.25
H2    -1.53  -0.85  -0.91
H3    2.08   -1.68  0.15
H4    2.70   -0.50  -1.04
O5    -0.65  -0.84  0.98
O6    0.54   -0.66  -2.34
O7    -1.18  2.78   0.56
C8    1.88   -0.74  -0.36
H9    -1.23  2.89   1.52
C10   -0.98  1.45   0.27
C11   0.60   -0.83  -1.14
C12   -0.84  0.50   1.20
H13   1.79   0.03   0.40
H14   -0.95  1.28   -0.79
H15   -0.70  -2.32  -0.37
C16   -0.65  -1.23  -0.38

Bonds of each atom but hydrogen, with their lengths:
O5: C12 1.37, C16 1.41
O6: C11 1.21
O7: H9 0.97, C10 1.38
C8: H3 1.09, H4 1.09, C11 1.50, H13 1.09
C10: O7 1.38, C12 1.34, H14 1.07
C11: O6 1.21, C8 1.50, C16 1.52
C12: H1 1.07, O5 1.37, C10 1.34
C16: H2 1.10, O5 1.41, C11 1.52, H15 1.09

Double bonds: O6=C11, C10=C12

SMILES: CC(=O)CO/C=C/O

Atoms in the order of the SMILES: C8, C11, O6, C16, O5, C12, C10, O7


atom  x (Å)  y (Å)  z (Å)
N1    1.31   -1.63  0.77
H2    -4.07  3.03   0.15
C3    2.09   -4.04  0.11
O4    -1.71  1.94   0.24
C5    -3.24  3.72   0.04
S6    2.67   -2.38  0.14
C7    0.89   -0.62  0.10
O8    -1.51  3.28   -1.58
H9    -0.74  -0.13  1.47
H10   2.93   -4.65  -0.23
H11   -0.18  1.52   -1.09
H12   -2.98  4.07   1.04
C13   -0.65  1.20   -0.17
C14   -2.07  3.00   -0.56
H15   -3.52  4.55   -0.59
O16   2.92   -1.96  -1.21
H17   1.26   -4.12  -0.59
C18   -0.24  0.15   0.56
O19   3.69   -2.27  1.12
H20   1.79   -4.33  1.11
H21   1.37   -0.32  -0.83

Bonds of each atom but hydrogen, with their lengths:
N1: S6 1.68, C7 1.28
C3: S6 1.76, H10 1.09, H17 1.09, H20 1.08
O4: C13 1.36, C14 1.38
C5: H2 1.08, H12 1.09, C14 1.50, H15 1.08
S6: N1 1.68, C3 1.76, O16 1.44, O19 1.42
C7: N1 1.28, C18 1.44, H21 1.09
O8: C14 1.20
C13: O4 1.36, H11 1.08, C18 1.34
C14: O4 1.38, C5 1.50, O8 1.20
O16: S6 1.44
C18: C7 1.44, H9 1.08, C13 1.34
O19: S6 1.42

Double bonds: N1=C7, S6=O16, S6=O19, O8=C14, C13=C18

SMILES: CC(=O)O/C=C/C=N/S(C)(=O)=O

Atoms in the order of the SMILES: C5, C14, O8, O4, C13, C18, C7, N1, S6, C3, O19, O16


atom  x (Å)  y (Å)  z (Å)
H1    1.77   -2.03  3.32
H2    0.51   1.70   -3.73
H3    3.33   -1.17  1.57
N4    0.08   -1.36  2.37
N5    -1.85  -0.63  1.29
H6    2.39   0.04   -0.39
O7    0.66   0.78   -1.89
C8    2.27   -1.02  1.47
C9    1.41   -1.51  2.45
C10   -0.38  -0.73  1.31
C11   0.36   -0.18  0.27
C12   -1.33  1.61   -2.47
H13   -2.33  0.98   -0.57
C14   -1.45  1.01   -1.18
O15   -2.36  0.32   1.87
H16   -2.10  2.10   -3.03
C17   1.74   -0.36  0.38
C18   -0.22  0.52   -0.87
C19   -0.04  1.43   -2.85
O20   -2.45  -1.50  0.68

Bonds of each atom but hydrogen, with their lengths:
N4: C9 1.34, C10 1.32
N5: C10 1.47, O15 1.22, O20 1.22
O7: C18 1.37, C19 1.35
C8: H3 1.08, C9 1.39, C17 1.38
C9: H1 1.08, N4 1.34, C8 1.39
C10: N4 1.32, N5 1.47, C11 1.39
C11: C10 1.39, C17 1.40, C18 1.46
C12: C14 1.43, H16 1.07, C19 1.36
C14: C12 1.43, H13 1.07, C18 1.36
O15: N5 1.22
C17: H6 1.08, C8 1.38, C11 1.40
C18: O7 1.37, C11 1.46, C14 1.36
C19: H2 1.07, O7 1.35, C12 1.36
O20: N5 1.22

Double bond: N5=O15
Aromatic bonds: N4:C9, N4:C10, O7:C18, O7:C19, C8:C9, C8:C17, C10:C11, C11:C17, C12:C14, C12:C19, C14:C18

SMILES: O=[N+]([O-])c1ncccc1-c1ccco1

Atoms in the order of the SMILES: O15, N5, O20, C10, N4, C9, C8, C17, C11, C18, C14, C12, C19, O7


atom  x (Å)  y (Å)  z (Å)
O1    -0.68  0.63   -0.05
H2    -1.60  -0.47  1.45
O3    -1.97  3.79   1.29
C4    -1.07  0.46   1.25
C5    1.34   -2.40  -0.53
H6    0.80   -1.45  -3.73
O7    0.19   3.28   1.12
C8    1.40   -2.43  -1.91
C9    -1.32  1.65   2.05
C10   0.76   -1.44  -2.65
H11   -2.06  1.64   2.83
H12   1.85   -3.16  0.05
H13   0.65   -1.35  1.22
C14   -1.08  3.01   1.45
C15   0.01   -0.41  -0.62
C16   0.66   -1.39  0.14
O17   -0.15  0.84   2.26
C18   0.06   -0.43  -2.00
H19   1.94   -3.22  -2.42
H20   -0.45  0.35   -2.55
H21   0.72   2.49   1.34

Bonds of each atom but hydrogen, with their lengths:
O1: C4 1.37, C15 1.37
O3: C14 1.19
C4: O1 1.37, H2 1.09, C9 1.46, O17 1.42
C5: C8 1.38, H12 1.08, C16 1.39
O7: C14 1.34, H21 0.98
C8: C5 1.38, C10 1.39, H19 1.08
C9: C4 1.46, H11 1.08, C14 1.51, O17 1.44
C10: H6 1.08, C8 1.39, C18 1.39
C14: O3 1.19, O7 1.34, C9 1.51
C15: O1 1.37, C16 1.40, C18 1.38
C16: C5 1.39, H13 1.08, C15 1.40
O17: C4 1.42, C9 1.44
C18: C10 1.39, C15 1.38, H20 1.08

Double bond: O3=C14
Aromatic bonds: C5:C8, C5:C16, C8:C10, C10:C18, C15:C16, C15:C18

SMILES: O=C(O)[C@@H]1O[C@@H]1Oc1ccccc1

Atoms in the order of the SMILES: O3, C14, O7, C9, O17, C4, O1, C15, C18, C10, C8, C5, C16


atom  x (Å)  y (Å)  z (Å)
H1    -1.38  2.25   0.32
C2    -1.21  1.19   0.31
H3    1.29   2.23   -0.19
N4    -1.97  -2.37  0.42
C5    -1.53  -1.03  0.42
C6    2.28   0.47   -0.88
H7    -2.97  -2.42  0.26
O8    2.29   -0.72  -1.09
C9    1.37   1.18   0.09
H10   3.70   0.77   -2.04
O11   3.14   1.31   -1.48
C12   -2.19  0.17   0.46
C13   0.01   0.58   0.19
H14   -1.76  -2.83  1.30
H15   -3.25  0.30   0.60
N16   -0.19  -0.78  0.27
H17   1.90   1.15   1.05
H18   0.49   -1.46  -0.01

Bonds of each atom but hydrogen, with their lengths:
C2: H1 1.07, C12 1.42, C13 1.37
N4: C5 1.41, H7 1.01, H14 1.01
C5: N4 1.41, C12 1.37, N16 1.37
C6: O8 1.21, C9 1.51, O11 1.34
O8: C6 1.21
C9: H3 1.09, C6 1.51, C13 1.49, H17 1.10
O11: C6 1.34, H10 0.96
C12: C2 1.42, C5 1.37, H15 1.08
C13: C2 1.37, C9 1.49, N16 1.38
N16: C5 1.37, C13 1.38, H18 1.00

Double bond: C6=O8
Aromatic bonds: C2:C12, C2:C13, C5:C12, C5:N16, C13:N16

SMILES: Nc1ccc(CC(=O)O)[nH]1

Atoms in the order of the SMILES: N4, C5, C12, C2, C13, C9, C6, O8, O11, N16